**Geometry and vibrations (computed, gas phase, Å, at the energy minimum)**

FC(F)(F)O[C@@H]1CCCCC[C@@H]1OCc1nncc2nscc12, C14H16F3N3O2S:

39
FC(F)(F)O[C@@H]1CCCCC[C@@H]1OCc1nncc2nscc12 C14H16F3N3O2S
H -3.291 -2.229 -0.386
C 0.450 3.805 2.387
H 0.498 -0.720 2.478
C 0.703 -1.107 -0.241
H -2.434 -3.711 -0.720
F 0.984 0.100 -4.206
N 0.080 2.552 4.391
H 1.972 -0.073 1.724
C 0.590 1.389 2.429
C 0.113 -2.419 0.286
C 0.943 2.875 0.342
C -2.304 -2.632 -0.618
H 1.798 -1.172 -0.213
H 0.643 -2.668 1.206
S 0.892 4.546 0.151
H -1.648 -0.044 -1.213
O 0.940 0.465 -2.008
C -1.183 -0.704 -1.947
C 0.308 -0.803 -1.674
H 0.739 -1.578 -2.311
H -1.632 -3.043 1.370
H -0.029 4.583 4.372
F 2.140 1.688 -3.313
F 2.724 -0.370 -3.044
N 0.301 1.377 3.702
N 0.536 4.943 1.691
C -1.845 -2.084 -1.972
H 1.123 2.187 -0.468
C 1.677 0.464 -3.119
O 0.295 0.009 0.530
H -2.710 -2.047 -2.634
C 0.674 2.601 1.677
H -1.601 -1.348 0.968
C -1.386 -2.341 0.573
C 0.884 0.054 1.813
C 0.152 3.699 3.776
H -1.294 -0.234 -2.923
H 0.345 -3.222 -0.419
H -1.150 -2.788 -2.438

Frequencies (harmonic, cm-1): 15, 26, 35, 45, 60, 68, 74, 108, 137, 162, 177, 188, 215, 239, 261, 274, 294, 308, 336, 353, 381, 437, 467, 481, 489, 515, 528, 532, 557, 580, 593, 632, 649, 660, 682, 705, 756, 775, 785, 792, 838, 854, 870, 876, 886, 893, 916, 934, 938, 953, 973, 976, 1028, 1041, 1049, 1062, 1071, 1079, 1099, 1144, 1153, 1182, 1183, 1208, 1212, 1231, 1254, 1256, 1269, 1279, 1280, 1312, 1321, 1338, 1349, 1355, 1371, 1383, 1390, 1400, 1406, 1409, 1415, 1427, 1444, 1457, 1480, 1492, 1494, 1498, 1508, 1511, 1516, 1546, 1614, 2979, 2989, 3024, 3035, 3038, 3053, 3058, 3068, 3071, 3072, 3083, 3087, 3098, 3111, 3192, 3251
Zero-point energy: 790 kJ/mol
Entropy at 298.15 K (vibrations below 60 cm^-1 counted as 60): 617.5 J/(mol K)
Rotational constants (GHz): 0.314, 0.172, 0.125

FC(F)(F)O[C@@H]1CCCCCCO1, C8H13F3O2:

26
FC(F)(F)O[C@@H]1CCCCCCO1 C8H13F3O2
O 1.428 -1.028 -1.644
C 0.337 -1.088 1.081
F 1.320 -3.172 -1.039
C -0.668 1.897 -0.605
H 1.336 -0.676 0.935
H -2.111 0.645 0.406
O -0.381 -1.111 -0.159
C 0.532 1.022 -0.956
H -1.342 1.943 -1.464
H 1.285 1.068 -0.169
H -2.141 2.330 0.862
H 0.340 1.670 1.820
H -1.413 -0.794 2.248
H -0.537 -0.518 -2.030
H 1.009 1.406 -1.858
C -1.473 1.497 0.635
C 1.385 -2.304 -2.051
C -0.434 -0.323 2.137
C 0.180 -0.424 -1.217
F 2.498 -2.561 -2.725
F 0.346 -2.560 -2.852
H -0.289 2.911 -0.461
H 0.457 -2.127 1.382
H 0.091 -0.460 3.085
H -1.125 1.586 2.758
C -0.632 1.171 1.879

Frequencies (harmonic, cm-1): 34, 69, 97, 149, 199, 205, 231, 266, 296, 334, 364, 401, 443, 467, 498, 531, 575, 625, 680, 716, 762, 785, 841, 856, 864, 898, 915, 983, 998, 1024, 1056, 1064, 1101, 1136, 1158, 1175, 1207, 1209, 1236, 1260, 1277, 1288, 1296, 1320, 1328, 1355, 1376, 1394, 1401, 1408, 1412, 1425, 1440, 1479, 1488, 1495, 1504, 1507, 1532, 3023, 3028, 3029, 3047, 3055, 3063, 3072, 3074, 3079, 3096, 3098, 3106, 3118
Zero-point energy: 564 kJ/mol
Entropy at 298.15 K (vibrations below 60 cm^-1 counted as 60): 448.0 J/(mol K)
Rotational constants (GHz): 1.642, 0.472, 0.415